Computed heats of reaction (isolated molecules, 298.15 K, ±3 kJ/mol)

reaction	heat of reaction (kJ/mol)
CN(C)C1CC(C#N)C(Cl)O1 + Cl → CN(C)C1CC(C#N)CO1 + ClCl	141